# Vibrations, calculated (isolated molecules, harmonic)

## CC(=O)NCC(=S)C(F)(F)F, C5H6F3NOS

Vibrational wavenumbers, cm⁻¹: 13, 28, 44, 57, 97, 164, 211, 229, 241, 291, 373, 425, 460, 480, 570, 597, 604, 634, 671, 764, 957, 967, 1004, 1018, 1062, 1177, 1184, 1231, 1257, 1267, 1303, 1328, 1387, 1411, 1481, 1484, 1498, 1546, 1749, 3028, 3054, 3060, 3145, 3152, 3616
Zero-point energy: 71.9 kcal/mol
Entropy at 298.15 K (vibrations below 60 cm^-1 counted as 60): 461.8 J/(mol K)
Rotational constants (GHz): 1.730, 0.496, 0.416

## CC(=O)NCC(=S)CN, C5H10N2OS

Vibrational wavenumbers, cm⁻¹: 35, 46, 73, 93, 133, 202, 274, 289, 337, 375, 426, 448, 480, 580, 630, 669, 723, 854, 874, 908, 999, 1028, 1061, 1104, 1108, 1127, 1204, 1263, 1277, 1314, 1354, 1383, 1406, 1409, 1468, 1480, 1485, 1495, 1556, 1661, 1740, 3053, 3060, 3070, 3119, 3138, 3144, 3152, 3492, 3591, 3658
Zero-point energy: 98.4 kcal/mol
Entropy at 298.15 K (vibrations below 60 cm^-1 counted as 60): 429.9 J/(mol K)
Rotational constants (GHz): 2.386, 0.803, 0.669

## CC(=O)NCC(=S)c1ccc(C#N)cc1, C11H10N2OS

Vibrational wavenumbers, cm⁻¹: 26, 43, 56, 57, 92, 96, 128, 173, 209, 228, 264, 323, 370, 410, 419, 451, 465, 482, 546, 551, 583, 631, 639, 656, 667, 747, 796, 859, 866, 874, 973, 994, 1010, 1012, 1037, 1059, 1069, 1122, 1138, 1197, 1205, 1231, 1238, 1280, 1308, 1328, 1346, 1382, 1409, 1440, 1479, 1494, 1496, 1543, 1554, 1601, 1651, 1743, 2280, 3059, 3070, 3126, 3141, 3156, 3198, 3201, 3212, 3214, 3649
Zero-point energy: 119.2 kcal/mol
Entropy at 298.15 K (vibrations below 60 cm^-1 counted as 60): 512.5 J/(mol K)
Rotational constants (GHz): 0.670, 0.363, 0.254

## CC(=O)NCC(O)=S, C4H7NO2S

Vibrational wavenumbers, cm⁻¹: 55, 70, 104, 177, 244, 289, 339, 441, 451, 490, 585, 636, 682, 823, 863, 884, 1007, 1038, 1067, 1101, 1180, 1263, 1313, 1371, 1377, 1412, 1471, 1480, 1494, 1535, 1568, 1704, 3053, 3063, 3147, 3156, 3170, 3340, 3665
Zero-point energy: 73.1 kcal/mol
Entropy at 298.15 K (vibrations below 60 cm^-1 counted as 60): 388.9 J/(mol K)
Rotational constants (GHz): 4.362, 0.888, 0.806

## CC(=O)NCC=S, C4H7NOS

Vibrational wavenumbers, cm⁻¹: 34, 54, 130, 134, 216, 241, 411, 456, 577, 625, 637, 730, 866, 990, 999, 1010, 1062, 1113, 1207, 1247, 1265, 1359, 1394, 1410, 1478, 1482, 1497, 1549, 1745, 3012, 3033, 3058, 3114, 3140, 3154, 3605
Zero-point energy: 68.7 kcal/mol
Entropy at 298.15 K (vibrations below 60 cm^-1 counted as 60): 382.4 J/(mol K)
Rotational constants (GHz): 5.266, 1.039, 0.877

## CC(=O)OC(=S)CC(C)(C)C, C8H14O2S

Vibrational wavenumbers, cm⁻¹: 20, 48, 69, 88, 116, 165, 178, 229, 257, 269, 287, 304, 364, 374, 407, 424, 441, 466, 547, 620, 655, 739, 767, 847, 921, 938, 956, 958, 966, 1006, 1046, 1055, 1072, 1130, 1167, 1230, 1248, 1272, 1297, 1339, 1359, 1402, 1404, 1411, 1435, 1471, 1476, 1485, 1488, 1490, 1492, 1512, 1515, 1523, 1875, 3025, 3029, 3033, 3044, 3062, 3101, 3103, 3104, 3110, 3116, 3118, 3123, 3143, 3184
Zero-point energy: 131.4 kcal/mol
Entropy at 298.15 K (vibrations below 60 cm^-1 counted as 60): 477.1 J/(mol K)
Rotational constants (GHz): 1.614, 0.589, 0.523